## Bond dissociation enthalpies, calculated (gas phase, 298.15 K, ±0.02 eV)

### COc1cnc(C(=O)O)nc1

bond: radicals formed | bond dissociation enthalpy (eV)
C-O: [CH3] + [O]c1cnc(C(=O)O)nc1 | 3.020
C-O: C[O] + O=C(O)c1nc[c]cn1 | 4.496
C-C: COc1cn[c]nc1 + O=[C]O | 4.360
C-O: COc1cnc([C]=O)nc1 + [OH] | 4.803
C-H: [CH2]Oc1cnc(C(=O)O)nc1 + [H] | 4.297
C-H: COc1[c]nc(C(=O)O)nc1 + [H] | 4.575
O-H: COc1cnc(C([O])=O)nc1 + [H] | 4.759

### COc1cnc(C(C)(C)C)nc1

C-O: [CH3] + CC(C)(C)c1ncc([O])cn1 | 2.839
C-O: C[O] + CC(C)(C)c1nc[c]cn1 | 4.399
C-C: COc1cn[c]nc1 + C[C](C)C | 4.299
C-C: COc1cnc([C](C)C)nc1 + [CH3] | 3.261
C-H: [CH2]Oc1cnc(C(C)(C)C)nc1 + [H] | 4.242
C-H: COc1[c]nc(C(C)(C)C)nc1 + [H] | 4.517
C-H: [CH2]C(C)(C)c1ncc(OC)cn1 + [H] | 4.431

### COc1cnc(C(C)C)nc1

C-O: [CH3] + CC(C)c1ncc([O])cn1 | 2.852
C-O: C[O] + CC(C)c1nc[c]cn1 | 4.410
C-C: COc1cn[c]nc1 + C[CH]C | 4.387
C-C: C[CH]c1ncc(OC)cn1 + [CH3] | 3.361
C-H: [CH2]Oc1cnc(C(C)C)nc1 + [H] | 4.257
C-H: COc1[c]nc(C(C)C)nc1 + [H] | 4.530
C-H: COc1cnc([C](C)C)nc1 + [H] | 3.718
C-H: [CH2]C(C)c1ncc(OC)cn1 + [H] | 4.439